Computed isomers (isolated molecules, 298.15 K, ±1 kJ/mol):

C9H11NO:

isomer	ΔH relative to the lowest isomer listed (kJ/mol)
C=C(C#CC)/C=C\NC(C)=O	0.0
C=C(C#CC)/C=C/NC(C)=O	2.5

C10H14N4O5:

isomer	ΔH relative to the lowest isomer listed (kJ/mol)
CC(=O)N[C@H](O)[C@@H](NO)OC(=O)c1cnc(C)nc1	0.0
CC(=O)N[C@H](O)[C@H](NO)OC(=O)c1cnc(C)nc1	0.3